Conformers (calculated, isolated molecules, atoms numbered as in the SMILES, hydrogens last, ±0.1 kcal/mol):

Fc1cccc(/C=C/CS)c1:

| conformer | shape | ΔE (kcal/mol) |
| --- | --- | --- |
| 1 | C5-C6-C7-C8 -13°; C7-C8-C9-S10 -118°; C8-C9-S10-H19 56° | 0.00 |
| 2 | C5-C6-C7-C8 -175°; C7-C8-C9-S10 -113°; C8-C9-S10-H19 -159° | 1.13 |
| 3 | C5-C6-C7-C8 -13°; C7-C8-C9-S10 -111°; C8-C9-S10-H19 -160° | 1.25 |
| 4 | C5-C6-C7-C8 16°; C7-C8-C9-S10 -114°; C8-C9-S10-H19 -64° | 1.25 |
| 5 | C5-C6-C7-C8 -17°; C7-C8-C9-S10 -2°; C8-C9-S10-H19 -65° | 1.30 |

Fc1cccc(/C=C\CS)c1:

| conformer | shape | ΔE (kcal/mol) |
| --- | --- | --- |
| 1 | C5-C6-C7-C8 -39°; C7-C8-C9-S10 111°; C8-C9-S10-H19 -51° | 0.00 |
| 2 | C5-C6-C7-C8 -142°; C7-C8-C9-S10 -103°; C8-C9-S10-H19 -171° | 0.26 |
| 3 | C5-C6-C7-C8 -42°; C7-C8-C9-S10 103°; C8-C9-S10-H19 53° | 0.34 |
| 4 | C5-C6-C7-C8 140°; C7-C8-C9-S10 102°; C8-C9-S10-H19 52° | 0.40 |

O=C(O)CC[C@H](Br)c1ccco1:

| conformer | shape | ΔE (kcal/mol) |
| --- | --- | --- |
| 1 | O1-C2-O3-H13 0°; O1-C2-C4-C5 -2°; C2-C4-C5-C6 -65°; C4-C5-C6-Br7 -60°; C5-C6-C8-C9 -133° | 0.00 |
| 2 | O1-C2-O3-H13 0°; O1-C2-C4-C5 2°; C2-C4-C5-C6 65°; C4-C5-C6-Br7 179°; C5-C6-C8-C9 -131° | 0.05 |
| 3 | O1-C2-O3-H13 0°; O1-C2-C4-C5 -2°; C2-C4-C5-C6 -177°; C4-C5-C6-Br7 -64°; C5-C6-C8-C9 -134° | 1.29 |
| 4 | O1-C2-O3-H13 1°; O1-C2-C4-C5 -78°; C2-C4-C5-C6 68°; C4-C5-C6-Br7 -176°; C5-C6-C8-C9 -129° | 1.40 |

O[C@@H](C1CC1)[C@H](O)CC(F)F:

| conformer | shape | ΔE (kcal/mol) |
| --- | --- | --- |
| 1 | H12-O1-C2-C3 39°; O1-C2-C3-C4 -77°; O1-C2-C6-O7 -59°; C2-C6-O7-H20 51°; C2-C6-C8-C9 -174° | 0.00 |
| 2 | H12-O1-C2-C3 -176°; O1-C2-C3-C4 -88°; O1-C2-C6-O7 60°; C2-C6-O7-H20 -174°; C2-C6-C8-C9 -170° | 1.73 |
| 3 | H12-O1-C2-C3 39°; O1-C2-C3-C4 -73°; O1-C2-C6-O7 -59°; C2-C6-O7-H20 51°; C2-C6-C8-C9 -64°; hydrogen bond O7-H···O1 2.22 Å | 2.19 |
| 4 | H12-O1-C2-C3 -45°; O1-C2-C3-C4 -81°; O1-C2-C6-O7 47°; C2-C6-O7-H20 -29°; C2-C6-C8-C9 65°; hydrogen bond O7-H···O1 2.09 Å | 2.22 |
| 5 | H12-O1-C2-C3 39°; O1-C2-C3-C4 -80°; O1-C2-C6-O7 172°; C2-C6-O7-H20 -79°; C2-C6-C8-C9 49° | 2.83 |